# Effects of one substituent, calculated (isolated molecules)

## Length of the C-C bond

{"substituent": "nitroamino", "molecule": "CSCc1cccc(N[N+](=O)[O-])c1", "length_of_the_c_c_bond_angstrom": 1.499}
{"substituent": "acetyl", "molecule": "CSCc1cccc(C(C)=O)c1", "length_of_the_c_c_bond_angstrom": 1.500}
{"substituent": "hydroxy", "molecule": "CSCc1cccc(O)c1", "length_of_the_c_c_bond_angstrom": 1.501}
{"substituent": "vinyl", "molecule": "C=Cc1cccc(CSC)c1", "length_of_the_c_c_bond_angstrom": 1.501}
{"substituent": "dimethoxyphosphoryloxy", "molecule": "COP(=O)(OC)Oc1cccc(CSC)c1", "length_of_the_c_c_bond_angstrom": 1.501}

## Length of the C=O bond

{"substituent": "acetoxy", "molecule": "CC(=O)OCOC(=O)c1cccc(C(C)(C)C)c1", "length_of_the_c_o_bond_angstrom": 1.203}
{"substituent": "carboxy", "molecule": "CC(C)(C)c1cccc(C(=O)OCC(=O)O)c1", "length_of_the_c_o_bond_angstrom": 1.205}
{"substituent": "acetyl", "molecule": "CC(=O)COC(=O)c1cccc(C(C)(C)C)c1", "length_of_the_c_o_bond_angstrom": 1.207}
{"substituent": "H", "molecule": "COC(=O)c1cccc(C(C)(C)C)c1", "length_of_the_c_o_bond_angstrom": 1.207}
{"substituent": "vinyl", "molecule": "C=CCOC(=O)c1cccc(C(C)(C)C)c1", "length_of_the_c_o_bond_angstrom": 1.207}

{"substituent": "fluoro", "molecule": "COCC(=O)c1cccc(F)c1", "length_of_the_c_o_bond_angstrom": 1.214}
{"substituent": "phenyl", "molecule": "COCC(=O)c1cccc(-c2ccccc2)c1", "length_of_the_c_o_bond_angstrom": 1.215}
{"substituent": "ethyl", "molecule": "CCc1cccc(C(=O)COC)c1", "length_of_the_c_o_bond_angstrom": 1.215}
{"substituent": "hydroxy", "molecule": "COCC(=O)c1cccc(O)c1", "length_of_the_c_o_bond_angstrom": 1.216}
{"substituent": "isopropyl", "molecule": "COCC(=O)c1cccc(C(C)C)c1", "length_of_the_c_o_bond_angstrom": 1.216}